Isomers, calculated (isolated molecules, 298.15 K)

**C8H13NO4 (±0.2 kcal/mol)**

| isomer | enthalpy above the lowest of these (kcal/mol) |
| --- | --- |
| COC(=O)[C@H]1CCC[C@H]([N+](=O)[O-])C1 | 0.0 |
| COC(=O)[C@H]1CCC[C@@H]([N+](=O)[O-])C1 | 0.2 |

**C7H13FN2OS (±0.2 kcal/mol)**

| isomer | enthalpy above the lowest of these (kcal/mol) |
| --- | --- |
| C=C[C@H]1O[C@@H](F)[C@](N)(CN)CS1 | 2.5 |
| C=C[C@H]1O[C@@H](F)[C@@](N)(CN)CS1 | 2.4 |
| C=C[C@H]1O[C@H](F)[C@@](N)(CN)CS1 | 0.2 |
| C=C[C@H]1O[C@H](F)[C@](N)(CN)CS1 | 0.0 |

**C14H21N7O2 (±0.3 kcal/mol)**

| isomer | enthalpy above the lowest of these (kcal/mol) |
| --- | --- |
| CO/N=C/c1nnncc1NC[C@H]1C[C@@H]1C(=O)N[C@@H]1CCNC1 | 1.9 |
| CO/N=C\c1nnncc1NC[C@H]1C[C@H]1C(=O)N[C@H]1CCNC1 | 7.6 |
| CO/N=C/c1nnncc1NC[C@H]1C[C@H]1C(=O)N[C@H]1CCNC1 | 3.0 |
| CO/N=C/c1nnncc1NC[C@H]1C[C@H]1C(=O)N[C@@H]1CCNC1 | 0.0 |

**C12H17N7O2S2 (±0.3 kcal/mol)**

| isomer | enthalpy above the lowest of these (kcal/mol) |
| --- | --- |
| c1[nH]cc2c1CO[C@H](OCNNc1nnsn1)S[C@@H]1CCN[C@H]21 | 5.3 |
| c1[nH]cc2c1CO[C@H](OCNNc1nnsn1)S[C@H]1CCN[C@@H]21 | 4.0 |
| c1[nH]cc2c1CO[C@H](OCNNc1nnsn1)S[C@@H]1CCN[C@@H]21 | 3.3 |
| c1[nH]cc2c1CO[C@H](OCNNc1nnsn1)S[C@H]1CCN[C@H]21 | 0.0 |

**C15H15NO2 (±0.8 kcal/mol)**

| isomer | enthalpy above the lowest of these (kcal/mol) |
| --- | --- |
| COc1ccc(N2C[C@H]2Oc2ccccc2)cc1 | 43.5 |
| COc1ccc([C@H]2C[N@]2Oc2ccccc2)cc1 | 68.1 |
| COC(=O)[C@H]1CCC=C[C@@H]1c1ccc(C#N)cc1 | 0.0 |

**C15H19N5O (±0.3 kcal/mol)**

| isomer | enthalpy above the lowest of these (kcal/mol) |
| --- | --- |
| N#C[C@H]1[C@@H]2CCCCCC[C@@]12C#CCn1cnc(NO)n1 | 3.2 |
| N#C[C@H]1[C@H]2CCCCCC[C@]12C#CCn1cnc(NO)n1 | 2.8 |
| N#C[C@H]1[C@@H]2CCCCCC[C@]12C#CCn1cnc(NO)n1 | 0.0 |
| N#C[C@H]1[C@H]2CCCCCC[C@@]12C#CCn1cnc(NO)n1 | 7.1 |

**C3H9BO2Si (±0.3 kcal/mol)**

| isomer | enthalpy above the lowest of these (kcal/mol) |
| --- | --- |
| O=C(O)CBC[SiH3] | 51.0 |
| CC(=O)OBC[SiH3] | 27.9 |
| CC(=O)OCB[SiH3] | 81.8 |
| OB(O)/C=C/C[SiH3] | 0.0 |
| O=C(O)CCB[SiH3] | 74.3 |

**C13H19N (±0.6 kcal/mol)**

| isomer | enthalpy above the lowest of these (kcal/mol) |
| --- | --- |
| c1[nH]cc2c1CC[C@H]1CCCCC[C@@H]21 | 9.4 |
| Cc1ccc([C@@H]2CC[C@@H](N)CC2)cc1 | 0.0 |
| CC(C)N1CC[C@H](c2ccccc2)C1 | 14.9 |
| NC[C@H]1CCCC[C@@H]1c1ccccc1 | 3.9 |